Enthalpies of isomers (computed, gas phase, 298.15 K)

**C16H21N (±3 kJ/mol)**

| isomer | enthalpy above the lowest of these (kJ/mol) |
| --- | --- |
| CC(C)c1cc2ccccc2nc1C(C)(C)C | 0 |
| CC(C)[C@@H]1CC[C@@H](c2ccccc2)[C@H](C#N)C1 | 16 |
| CN(C)c1ccc2cccc(C(C)(C)C)c2c1 | 53 |
| C(=N/[C@@H]1CC[C@@H]2CCCC[C@H]21)/c1ccccc1 | 67 |
| Nc1ccc([C@@H]2CCC=C[C@H]2C2CCC2)cc1 | 126 |

**C3H4ClNO3 (±0.8 kJ/mol)**

| isomer | enthalpy above the lowest of these (kJ/mol) |
| --- | --- |
| O=[N+]([O-])/C=C/OCCl | 0 |
| O=[N+]([O-])/C=C\OCCl | 16 |

**C7H9N3O4 (±3 kJ/mol)**

| isomer | enthalpy above the lowest of these (kJ/mol) |
| --- | --- |
| CCOc1nc(O)nc(OCC=O)n1 | 0 |
| COC(=O)[C@@H](O)[C@@H](O)c1cncnn1 | 140 |
| CNN(C(C)=O)c1oc(C=O)nc1O | 156 |
| COC(=O)CC(=O)N(C)c1cnno1 | 168 |
| O=C(Nc1conn1)[C@@H]1C[C@H](O)CO1 | 192 |

**C10H19BO2S2 (±1 kJ/mol)**

| isomer | enthalpy above the lowest of these (kJ/mol) |
| --- | --- |
| C[C@@H]1C[C@@H]2SCSC[C@H]2CC[C@@H]1B(O)O | 0 |
| C[C@@H]1C[C@H]2SCSC[C@@H]2CC[C@@H]1B(O)O | 4 |
| C[C@@H]1C[C@@H]2SCSC[C@H]2CC[C@H]1B(O)O | 9 |
| C[C@@H]1C[C@@H]2SCSC[C@@H]2CC[C@@H]1B(O)O | 22 |

**C7H11NO4 (±2 kJ/mol)**

| isomer | enthalpy above the lowest of these (kJ/mol) |
| --- | --- |
| CC(=O)CC(=O)NCOC(C)=O | 0 |
| CC(=O)O/C=N\C(=O)CCCO | 88 |
| COC(=O)CC(=O)/N=C/CCO | 112 |
| COC(=O)/C=N\C(=O)CCCO | 131 |
| COCCC(=O)/N=C/OC(C)=O | 134 |
| COC/C=N/C(=O)CC(=O)OC | 172 |

**C10H9F3 (±2 kJ/mol)**

| isomer | enthalpy above the lowest of these (kJ/mol) |
| --- | --- |
| FC(F)(F)C/C=C/c1ccccc1 | 0 |
| C/C=C/c1ccc(C(F)(F)F)cc1 | 4 |
| FC(F)(F)/C=C/Cc1ccccc1 | 17 |
| C=CCc1ccc(C(F)(F)F)cc1 | 23 |
| Fc1ccc(C/C=C/C(F)F)cc1 | 68 |
| CC#C/C=C/C=C/C=C/C(F)(F)F | 243 |